**Computed bonds broken and formed (gas phase, 298.15 K, bond dissociation enthalpies in kJ/mol, ±2 kJ/mol)**

NCc1cccnc1Cl + hydrogen bromide, Br -> NCc1c(Br)ccnc1Cl + hydrogen, [H][H]
Broken: C-H in NCc1cccnc1Cl 469.8, Br-H in hydrogen bromide, Br 364.7
Formed: C-Br in NCc1c(Br)ccnc1Cl 336.9, H-H in hydrogen, [H][H] 435.4
ΔH = 834.5 - 772.3 = 62.2 kJ/mol

CC(=O)NC1CCN(C(N)=O)C1 + water, O -> acetic acid, CC(=O)O + NC(=O)N1CCC(N)C1
Broken: C-N in CC(=O)NC1CCN(C(N)=O)C1 407.1, O-H in water, O 496.4
Formed: C-O in acetic acid, CC(=O)O 457.5, N-H in NC(=O)N1CCC(N)C1 422.6
ΔH = 903.5 - 880.1 = 23.4 kJ/mol